Computed acidities (gas phase, 298.15 K, machine-learned potential, ±1.9 kJ/mol)

NC(O)CCl:

ion formed	atom	deprotonation enthalpy (kJ/mol)
NC([O-])CCl	O	1520.0
[NH-]C(O)CCl	N	1573.2

NOC(=O)CC(=O)O:

ion formed	atom	deprotonation enthalpy (kJ/mol)
NOC(=O)[CH-]C(=O)O	C	1385.1
NOC(=O)CC(=O)[O-]	O	1392.7

N#CC1CCN(Cl)C1:

ion formed	atom	deprotonation enthalpy (kJ/mol)
N#C[C-]1CCN(Cl)C1	C	1520.5